Heats of reaction, calculated (isolated molecules, 298.15 K, machine-learned potential, ±0.7 kcal/mol)

reaction: type | ΔH (kcal/mol) | ΔG (kcal/mol)
- C#Cc1ncccc1C1CC1 + methane, C ⇌ acetylene, C#C + Cc1ncccc1C1CC1: exchange of groups with methane | 5.1 | 4.8
- C#Cc1ncccc1C1CC1 + hydrogen, [H][H] ⇌ C#Cc1ncccc1CCC: opening of the three-membered ring with hydrogen | -37.0 | -29.3
- CS(=O)(=O)C1NC(=O)C1CF + chlorine, ClCl ⇌ CS(=O)(=O)C1NC(=O)C1C(F)Cl + hydrogen chloride, Cl: chlorination of a saturated carbon | -30.0 | -29.2
- CS(=O)(=O)C1NC(=O)C1CF + chlorine, ClCl ⇌ CS(=O)(=O)C1NC(=O)C1(Cl)CF + hydrogen chloride, Cl: chlorination of a saturated carbon | -25.1 | -23.8
- c1cc(C2CC2)nc(C2CC2)n1 + chlorine, ClCl ⇌ Clc1cnc(C2CC2)nc1C1CC1 + hydrogen chloride, Cl: chlorination of the aromatic ring | -27.7 | -27.2
- c1cc(C2CC2)nc(C2CC2)n1 + chlorine, ClCl ⇌ ClC1CC1c1nccc(C2CC2)n1 + hydrogen chloride, Cl: chlorination of a saturated carbon | -28.2 | -27.6
- C=Cc1cncc(O)c1 + nitric acid, O[N+](=O)[O-] ⇌ C=Cc1cc(O)cnc1[N+](=O)[O-] + water, O: nitration of the aromatic ring with nitric acid | -26.0 | -24.6
- C=Cc1cncc(O)c1 + hydrogen, [H][H] ⇌ CCc1cncc(O)c1: hydrogenation of the C=C bond | -28.4 | -19.8
- C#CC=CC(C=O)COC + chlorine, ClCl ⇌ C#CC=CC(Cl)(C=O)COC + hydrogen chloride, Cl: chlorination of a saturated carbon | -27.5 | -26.9
- C#CC=CC(C=O)COC + hydroxylamine, NO ⇌ C#CC=CC(C=NO)COC + water, O: oxime formation | -12.7 | -11.3
- OOCB(O)O + dimethyl sulfide, CSC ⇌ OCB(O)O + dimethyl sulfoxide, CS(C)=O: oxidation of dimethyl sulfide by the hydroperoxide | -48.5 | -47.7
- OOCB(O)O ⇌ O=CB(O)O + water, O: loss of water from the hydroperoxide | -55.7 | -66.0
- CC(=O)CCOCCF + hydrogen, [H][H] ⇌ CC(O)CCOCCF: hydrogenation of the C=O bond | -15.6 | -5.5
- CC(=O)CCOCCF + hydroxylamine, NO ⇌ CC(CCOCCF)=NO + water, O: oxime formation | -11.1 | -8.5
- COC(=O)CC=CCC#N + hydrogen bromide, Br ⇌ COC(=O)CCC(Br)CC#N: addition of hydrogen bromide to the C=C bond | -18.8 | -7.2
- COC(=O)CC=CCC#N + hydrogen chloride, Cl ⇌ COC(=O)CC(Cl)CCC#N: addition of hydrogen chloride to the C=C bond | -16.7 | -5.7